## Calculated conformers of C[C@@H](CO)S[C@@H](Cc1[nH]nnc1/N=C\c1cc[nH]c1)OC(=O)O (gas phase, atoms numbered as in the SMILES, hydrogens last, ±0.4 kJ/mol)

| conformer | shape | energy above the lowest (kJ/mol) |
| --- | --- | --- |
| 1 | C1-C2-C3-O4 -170°; C2-C3-O4-H30 -96°; C1-C2-S5-C6 161°; C2-S5-C6-C7 162°; S5-C6-C7-C8 -65°; hydrogen bond O4-H···N13 1.89 Å | 0.00 |
| 2 | C1-C2-C3-O4 61°; C2-C3-O4-H30 52°; C1-C2-S5-C6 170°; C2-S5-C6-C7 -44°; S5-C6-C7-C8 -172° | 9.80 |
| 3 | C1-C2-C3-O4 -60°; C2-C3-O4-H30 161°; C1-C2-S5-C6 138°; C2-S5-C6-C7 -68°; S5-C6-C7-C8 173°; hydrogen bond N9-H···O22 2.15 Å; hydrogen bond N18-H···O4 2.18 Å | 10.32 |
| 4 | C1-C2-C3-O4 -172°; C2-C3-O4-H30 -55°; C1-C2-S5-C6 92°; C2-S5-C6-C7 107°; S5-C6-C7-C8 -178° | 17.50 |
| 5 | C1-C2-C3-O4 -170°; C2-C3-O4-H30 -53°; C1-C2-S5-C6 99°; C2-S5-C6-C7 170°; S5-C6-C7-C8 -70° | 20.63 |